## Bonds broken and formed (computed, isolated molecules, 298.15 K, bond dissociation enthalpies in kJ/mol, machine-learned potential, ±2 kJ/mol)

COC(=O)C1C(=O)NC(=O)C1C(=O)O + [H][H] -> O=CO + COC(=O)C1CC(=O)NC1=O
Broken: C-C in COC(=O)C1C(=O)NC(=O)C1C(=O)O 364, H-H in [H][H] 435
Formed: C-H in O=CO 412, C-H in COC(=O)C1CC(=O)NC1=O 406
ΔH = 799 - 818 = -19 kJ/mol

COC(=O)C1C(=O)NC(=O)C1CN + OO -> NCC1C(=O)NC(=O)C1O + COC(=O)O
Broken: C-C in COC(=O)C1C(=O)NC(=O)C1CN 367, O-O in OO 210
Formed: C-O in NCC1C(=O)NC(=O)C1O 379, C-O in COC(=O)O 468
ΔH = 577 - 847 = -270 kJ/mol